# Enthalpies of isomers, calculated (gas phase, 298.15 K, ±0.2 kcal/mol)

## C5H7FN2O3

| isomer | ΔH relative to the lowest isomer listed (kcal/mol) |
| --- | --- |
| NC(=O)CC(=O)O/N=C/CF | 0.0 |
| NC(=O)CC(=O)O/N=C\CF | 0.2 |

## C4H6FNO2S

| isomer | ΔH relative to the lowest isomer listed (kcal/mol) |
| --- | --- |
| O=C(CS)O/N=C\CF | 0.0 |
| O=C(CS)O/N=C/CF | 0.5 |